Electron affinities of radicals, computed (gas phase, 298.15 K, ±0.4 kcal/mol):

| radical | anion | electron affinity (kcal/mol) |
| --- | --- | --- |
| FC1CCC[N]C1 | FC1CCC[N-]C1 | 25.3 |